Geometry and vibrations (computed, isolated molecules, Å, at the energy minimum)

**O=C(N[C@@]12CCC[C@@H]1CC2)c1csc2ccccc12, C16H17NOS**

36
O=C(N[C@@]12CCC[C@@H]1CC2)c1csc2ccccc12 C16H17NOS
S 3.522 2.625 -0.929
H -1.296 -3.472 2.961
N 0.607 -0.501 0.713
H -0.861 1.665 -2.492
H -2.409 -0.629 2.970
H -2.322 -3.602 0.721
C 0.063 -1.812 2.697
H -1.016 3.645 -3.976
C 0.947 4.379 -3.496
C -2.315 -1.615 2.508
C 1.423 1.114 -0.868
C -0.216 -1.578 1.215
C 2.181 3.074 -1.931
C -0.049 2.373 -2.564
C 0.486 0.006 -0.542
H 0.276 -2.772 -0.585
H 1.159 0.020 1.371
H 3.162 0.582 0.349
C -1.778 -2.780 0.256
C 1.118 2.161 -1.812
H 0.234 -0.848 3.187
C -1.233 -2.418 3.237
C 2.671 1.251 -0.339
H -2.129 -2.645 -0.762
H 0.147 -3.744 0.897
C -0.122 3.475 -3.393
C -0.238 -2.873 0.366
H -1.306 -2.357 4.321
H -2.150 -0.606 0.555
H 0.865 5.232 -4.154
H -3.295 -2.092 2.538
H 2.933 4.883 -2.845
C 2.107 4.190 -2.768
H 0.941 -2.438 2.857
O -0.327 -0.416 -1.352
C -1.778 -1.475 1.088

Frequencies (harmonic, cm-1): 27, 37, 62, 96, 123, 142, 179, 186, 201, 234, 260, 293, 337, 368, 390, 406, 414, 433, 467, 498, 508, 543, 574, 580, 600, 674, 715, 738, 742, 748, 758, 780, 817, 820, 841, 847, 859, 877, 886, 900, 923, 960, 968, 969, 989, 1001, 1004, 1030, 1039, 1061, 1074, 1087, 1113, 1153, 1163, 1173, 1182, 1197, 1210, 1229, 1233, 1252, 1267, 1272, 1286, 1291, 1296, 1320, 1338, 1347, 1354, 1370, 1393, 1460, 1468, 1485, 1489, 1494, 1496, 1513, 1531, 1553, 1602, 1642, 1718, 3014, 3035, 3049, 3056, 3065, 3088, 3092, 3110, 3123, 3134, 3147, 3185, 3195, 3206, 3222, 3232, 3632
Zero-point energy: 781 kJ/mol
Entropy at 298.15 K (vibrations below 60 cm^-1 counted as 60): 528.0 J/(mol K)
Rotational constants (GHz): 0.832, 0.177, 0.158

**CN1CCN(S(C)(=O)=O)CC1, C6H14N2O2S**

25
CN1CCN(S(C)(=O)=O)CC1 C6H14N2O2S
H 0.991 0.726 1.866
H -3.163 1.569 2.518
H 2.071 -0.888 0.389
H -1.695 2.259 1.781
H -2.919 1.438 0.758
O -2.583 -1.117 1.797
H 2.587 0.749 -0.064
H 0.390 1.652 0.465
C 0.650 0.653 0.837
H 0.399 -2.011 -1.013
H -0.233 -1.144 -2.428
H -1.835 -1.171 -0.503
H -1.364 0.474 -1.006
H 3.136 0.094 -2.267
H 1.932 -0.714 -3.278
O -0.888 0.021 3.219
C 0.115 -1.020 -1.402
N 1.249 -0.109 -1.402
H 2.683 -1.589 -1.927
C -2.427 1.458 1.726
C 2.306 -0.611 -2.260
S -1.614 -0.089 1.995
C 1.736 0.068 -0.043
N -0.511 -0.234 0.798
C -1.012 -0.463 -0.557

Frequencies (harmonic, cm-1): 65, 72, 170, 176, 212, 247, 251, 280, 298, 334, 357, 357, 429, 474, 502, 504, 526, 595, 716, 795, 808, 874, 955, 970, 980, 987, 1034, 1081, 1098, 1102, 1120, 1180, 1186, 1194, 1206, 1233, 1270, 1324, 1330, 1354, 1359, 1368, 1398, 1407, 1411, 1426, 1462, 1463, 1470, 1488, 1495, 1497, 1503, 1511, 1514, 2942, 2944, 2954, 2992, 2992, 3061, 3079, 3082, 3084, 3126, 3138, 3139, 3167, 3168
Zero-point energy: 564 kJ/mol
Entropy at 298.15 K (vibrations below 60 cm^-1 counted as 60): 431.7 J/(mol K)
Rotational constants (GHz): 2.337, 0.576, 0.530

**C1CC23CCN[C@@H]2O[C@H]3N1, C7H12N2O**

22
C1CC23CCN[C@@H]2O[C@H]3N1 C7H12N2O
H 0.367 2.388 -2.345
C -0.123 -1.485 1.840
C -0.828 -1.033 -0.327
H -0.731 0.576 2.161
H 2.154 1.128 -1.626
C 1.097 -0.342 -0.735
C -0.040 0.208 0.161
H 2.038 -0.665 -0.288
C 0.073 0.029 1.662
O 0.286 -1.465 -1.129
H 0.165 2.346 0.095
H -2.026 -1.792 1.107
N 1.325 0.581 -1.812
H -0.490 -1.770 2.823
H -0.615 0.934 -2.496
C 0.131 1.435 -1.877
N -1.070 -1.897 0.795
H -1.446 1.790 -0.379
C -0.381 1.560 -0.434
H -1.729 -0.906 -0.927
H 1.024 0.384 2.061
H 0.820 -2.006 1.670

Frequencies (harmonic, cm-1): 114, 196, 199, 244, 350, 384, 460, 544, 621, 639, 652, 686, 705, 754, 871, 892, 907, 920, 929, 950, 957, 983, 1008, 1014, 1047, 1109, 1137, 1144, 1154, 1178, 1198, 1237, 1256, 1264, 1278, 1293, 1330, 1341, 1352, 1362, 1400, 1402, 1445, 1458, 1488, 1490, 1513, 1514, 3031, 3033, 3055, 3055, 3076, 3078, 3092, 3093, 3124, 3125, 3549, 3550
Zero-point energy: 510 kJ/mol
Entropy at 298.15 K (vibrations below 60 cm^-1 counted as 60): 355.7 J/(mol K)
Rotational constants (GHz): 2.724, 1.248, 1.098

**C1C[C@@]23CCN[C@H]2O[C@H]3N1, C7H12N2O**

22
C1C[C@@]23CCN[C@H]2O[C@H]3N1 C7H12N2O
C 0.172 -0.293 0.352
C 0.661 -0.514 -1.037
H -1.429 -2.560 -1.288
H 2.423 -0.228 0.855
N -0.541 -0.662 -1.815
C -0.624 -1.574 0.525
C 1.563 0.363 0.553
C 0.155 2.153 0.777
H 0.010 -2.454 0.621
C -0.745 0.940 0.538
H -1.352 0.752 1.424
N 1.396 1.553 1.284
H -0.259 2.838 1.514
H -1.349 -1.568 1.336
H -1.408 1.090 -0.311
H -0.371 -1.156 -2.681
H 0.323 2.690 -0.157
H 2.195 2.168 1.213
O 1.596 0.582 -0.942
H -2.346 -1.140 -0.785
H 1.274 -1.428 -1.093
C -1.343 -1.552 -0.883

Frequencies (harmonic, cm-1): 135, 159, 246, 266, 340, 370, 488, 497, 592, 625, 671, 713, 730, 804, 823, 835, 874, 889, 922, 944, 964, 1011, 1025, 1045, 1062, 1097, 1124, 1148, 1167, 1175, 1212, 1236, 1248, 1262, 1288, 1296, 1303, 1318, 1352, 1374, 1405, 1420, 1455, 1472, 1487, 1503, 1521, 1526, 2922, 3054, 3056, 3058, 3071, 3102, 3105, 3126, 3129, 3130, 3535, 3553
Zero-point energy: 510 kJ/mol
Entropy at 298.15 K (vibrations below 60 cm^-1 counted as 60): 360.0 J/(mol K)
Rotational constants (GHz): 2.658, 1.268, 1.129